Calculated positions (Å), a molecule relaxed and distorted. Atoms in the order of the SMILES, hydrogens last

CC#C[C@H]1CN1c1ccc(C)cc1

3.383 eV higher:
C1: at (-0.177, 0.650, 3.671)
C2: at (0.319, 1.348, 2.490)
C3: at (0.817, 2.019, 1.309)
C4: at (1.175, 2.560, 0.300)
C5: at (2.317, 1.980, -0.466)
N6: at (0.974, 1.907, -1.007)
C7: at (0.329, 0.651, -1.059)
C8: at (-1.022, 0.558, -0.722)
C9: at (-1.686, -0.652, -0.838)
C10: at (-1.035, -1.798, -1.301)
C11: at (-1.774, -3.100, -1.435)
C12: at (0.309, -1.689, -1.641)
C13: at (0.991, -0.481, -1.521)
H14: at (-0.404, -0.386, 3.428)
H15: at (0.564, 0.660, 4.469)
H16: at (-1.085, 1.119, 4.044)
H17: at (1.028, 3.631, 0.268)
H18: at (2.999, 2.635, -0.988)
H19: at (2.741, 1.069, -0.062)
H20: at (-1.539, 1.438, -0.364)
H21: at (-2.733, -0.710, -0.565)
H22: at (-2.306, -3.348, -0.517)
H23: at (-1.088, -3.916, -1.657)
H24: at (-2.509, -3.054, -2.238)
H25: at (0.839, -2.561, -2.003)
H26: at (2.035, -0.418, -1.795)

Relaxed:
C1: at (-0.177, 0.650, 3.671)
C2: at (0.319, 1.348, 2.490)
C3: at (0.734, 1.907, 1.505)
C4: at (1.175, 2.560, 0.300)
C5: at (2.317, 1.980, -0.466)
N6: at (0.974, 1.907, -1.007)
C7: at (0.329, 0.651, -1.059)
C8: at (-1.022, 0.558, -0.722)
C9: at (-1.686, -0.652, -0.838)
C10: at (-1.035, -1.798, -1.301)
C11: at (-1.774, -3.100, -1.435)
C12: at (0.309, -1.689, -1.641)
C13: at (0.991, -0.481, -1.521)
H14: at (-0.404, -0.386, 3.428)
H15: at (0.564, 0.660, 4.469)
H16: at (-1.085, 1.119, 4.044)
H17: at (1.028, 3.631, 0.268)
H18: at (2.999, 2.635, -0.988)
H19: at (2.741, 1.069, -0.062)
H20: at (-1.539, 1.438, -0.364)
H21: at (-2.733, -0.710, -0.565)
H22: at (-2.306, -3.348, -0.517)
H23: at (-1.088, -3.916, -1.657)
H24: at (-2.509, -3.054, -2.238)
H25: at (0.839, -2.561, -2.003)
H26: at (2.035, -0.418, -1.795)